Geometry, computed (gas phase, Å, at the energy minimum):

29
C7H14N4O2SSi
H 2.5147 2.5349 -0.7708
O -0.8134 4.8762 -1.3703
C -0.3943 1.1179 0.9445
H 2.4811 -1.6123 0.8904
C -0.7554 -2.0437 -1.4731
O 0.2562 0.9351 -1.3574
H -0.4203 1.7380 1.8311
C -0.1291 3.1109 -0.4661
H -0.3380 -1.4016 -2.2472
H -1.4044 -3.3585 1.4097
N -1.6317 0.4835 0.5091
H -0.6810 0.6804 -1.3862
S 2.1249 1.8210 0.2927
H 0.1459 -3.2088 2.2384
H -1.8198 -1.8265 -1.3776
N -0.7849 5.0782 0.0044
H 0.0054 -4.2273 0.8087
C -0.3259 -3.2898 1.2576
C -0.5488 -0.3498 1.1243
H -0.7302 -0.5905 2.1699
C 1.9690 -1.7956 -0.0552
H 2.2664 -1.0168 -0.7547
C 0.3843 1.7198 -0.2109
N -0.3758 4.0240 0.5441
Si 0.1213 -1.8403 0.1610
H -2.3787 0.6665 1.1674
H -0.6552 -3.0767 -1.8111
H 2.3124 -2.7584 -0.4389
N -0.3949 3.6103 -1.6337
SMILES: C[Si](C)(C)[C@@H]1N[C@@H]1[C@](O)(S)c1nnon1

29
C7H14N4O2SSi
C 0.7075 0.3922 0.3250
C -0.7534 0.1987 0.4907
H -0.2828 1.9775 -0.4995
H -4.1920 -0.5707 -1.4036
H -1.7335 -2.8188 0.0066
H -0.4192 -2.5825 -1.1421
N -0.1538 1.5640 0.4165
H 0.5658 1.6371 2.2568
N 5.0280 1.2607 1.5670
H -3.7537 0.9243 -0.5773
C -1.2043 0.2783 -2.5015
H -1.0634 -0.0276 1.5070
C -3.5713 -0.1505 -0.6109
C 1.6194 0.2373 1.5308
H -2.0657 -2.8382 -1.7246
H 1.1648 0.1589 -0.6272
C -1.4691 -2.3594 -0.9468
O 4.6372 1.6953 0.3010
C 2.9880 0.7734 1.2200
S 1.7376 -1.5439 1.8699
H 2.7011 -1.4272 2.7926
Si -1.7694 -0.5207 -0.9094
N 4.0446 0.7124 2.1125
H -1.4443 1.3427 -2.5315
H -1.7124 -0.1877 -3.3473
N 3.3318 1.3671 0.1204
H -0.1319 0.1659 -2.6682
O 1.1020 0.9174 2.6377
H -3.9076 -0.5762 0.3353
SMILES: C[Si](C)(C)[C@@H]1N[C@H]1[C@@](O)(S)c1nnon1

29
C7H14N4O2SSi
H 2.0475 0.7168 2.9930
C -0.0871 -0.3901 0.7984
C -2.5013 0.8111 -0.9887
H 3.5820 0.3122 2.2279
H 2.5154 -2.1583 -0.1325
O -2.9748 -0.7175 0.7146
H -4.2408 -1.3391 -1.6495
N -3.4281 1.6382 -0.6176
C -2.3223 -0.5902 -0.5004
Si 1.7169 0.0837 0.6228
H 2.4830 -0.9714 2.7311
H 3.5813 -0.8714 -0.6671
H -0.3172 -1.0539 -1.3062
C 2.5330 -1.1413 -0.5286
H 0.1974 -2.4356 0.5005
H 2.0694 -1.1510 -1.5158
C 2.5309 0.0285 2.2986
H 2.7997 2.1537 -0.1988
H -2.5363 -1.4654 1.1537
H 1.2462 2.5114 0.5500
N -1.6596 1.3754 -1.9301
H -0.6883 0.1804 1.5014
C 1.7724 1.8030 -0.0917
N -2.0657 2.5430 -2.1402
N -0.5596 -1.8061 0.7407
O -3.1807 2.7619 -1.3432
S -2.9734 -1.7499 -1.7776
C -0.8401 -0.9089 -0.3697
H 1.3002 1.8307 -1.0750
SMILES: C[Si](C)(C)[C@@H]1N[C@H]1[C@](O)(S)c1nnon1

14
C3H5N3O3
N -1.4822 -0.1004 -1.0693
O 0.0121 0.8958 2.3419
H 0.9322 2.6217 0.7527
N 0.8563 -0.8532 -0.7533
C 0.4349 0.7242 1.2160
O -1.0539 0.9292 -1.5555
H 1.1371 1.4760 -0.5328
O -2.6552 -0.4326 -1.0046
H 1.3483 -1.7263 -0.8918
H -0.9792 -2.0467 -0.4584
H 0.5765 -1.4285 1.3607
C -0.5293 -1.0669 -0.4712
C 0.3927 -0.6614 0.6202
N 1.0098 1.6691 0.4455
SMILES: NC(=O)[C@@H]1N[C@@H]1[N+](=O)[O-]

14
C3H5N3O3
H 1.9204 -0.5277 0.2897
N 1.2173 0.1666 0.0514
H -0.1380 -1.1530 1.1800
O -2.1009 0.5481 1.5220
N 0.5124 -1.8207 -1.2657
C 0.2634 -0.4265 -0.8427
O -0.0597 -2.1891 -2.2744
C -1.0490 0.8288 0.9868
H -0.1626 0.1546 -1.6440
O 1.2646 -2.4937 -0.5763
C -0.0823 -0.2504 0.5880
H 0.2986 2.2350 0.3808
H -1.2285 2.8481 0.9503
N -0.6555 2.0798 0.6541
SMILES: NC(=O)[C@@H]1N[C@H]1[N+](=O)[O-]

19
C7H8ClNO2
C 0.1270 -1.4844 0.3414
C 0.5521 0.6441 1.3305
H -0.0925 -2.1083 -0.5129
H -1.9511 -0.2729 -1.4649
C -1.4895 0.7007 -1.3368
C 0.7117 -0.0162 2.5432
H -1.9142 1.2153 -0.4812
Cl -1.8610 1.6745 -2.7807
C 0.3013 -2.0446 1.6011
H 0.6696 1.7145 1.2649
H 0.3752 2.2493 -1.9335
O 0.6694 1.7777 -1.1451
N 0.5900 -1.3370 2.6957
C 0.0175 0.5445 -1.1489
H 0.9510 0.5437 3.4379
H 0.2074 -3.1141 1.7377
H 1.4192 -0.3137 -2.1421
O 0.4609 -0.2659 -2.2056
C 0.2561 -0.1072 0.1993
SMILES: OC(O)(CCl)c1ccncc1